Electron affinities of radicals (computed, gas phase, 298.15 K, ±2 kJ/mol)

radical                           anion                              electron affinity (kJ/mol)
[CH2]C(=O)CNS(=O)(=O)CNC(C)=O     [CH2-]C(=O)CNS(=O)(=O)CNC(C)=O     295.4
CC(=O)[CH]NS(=O)(=O)CNC(C)=O      CC(=O)[CH-]NS(=O)(=O)CNC(C)=O      270.6
CC(=O)C[N]S(=O)(=O)CNC(C)=O       CC(=O)C[N-]S(=O)(=O)CNC(C)=O       360.6
CC(=O)CNS(=O)(=O)[CH]NC(C)=O      CC(=O)CNS(=O)(=O)[CH-]NC(C)=O      212.9
CC(=O)CNS(=O)(=O)C[N]C(C)=O       CC(=O)CNS(=O)(=O)C[N-]C(C)=O       361.9
[CH2]C(=O)NCS(=O)(=O)NCC(C)=O     [CH2-]C(=O)NCS(=O)(=O)NCC(C)=O     234.0
CCOC(=O)c1cc([NH])cc2nnc(OC)nc12  CCOC(=O)c1cc([NH-])cc2nnc(OC)nc12  245.5
[NH]Cc1conn1                      [NH-]Cc1conn1                      134.8